# Proton affinities (calculated, isolated molecules, 298.15 K, ±0.5 kcal/mol)

## O=C(C=CCCc1ccccc1)CS

ion formed,atom,proton affinity (kcal/mol)
[OH+]=C(C=CCCc1ccccc1)CS,O,208.1
O=C(C=CCCc1ccccc1)C[SH2+],S,194.8

## O=C(C=CCCl)CC1CC1

ion formed,atom,proton affinity (kcal/mol)
[OH+]=C(C=CCCl)CC1CC1,O,204.3

## O=C(C=CCF)CC(F)(F)F

ion formed,atom,proton affinity (kcal/mol)
[OH+]=C(C=CCF)CC(F)(F)F,O,194.5